## Bonds broken and formed (calculated, isolated molecules, 298.15 K, bond dissociation enthalpies in kJ/mol, ±2 kJ/mol)

NC(=O)c1cc(C(N)=O)[nH]n1 + C → CN + NC(=O)c1cc(C=O)n[nH]1: ΔH 129.5 kJ/mol
  broken: N-C in NC(=O)c1cc(C(N)=O)[nH]n1 430.9, C-H in C 438.0
  formed: N-C in CN 352.4, C-H in NC(=O)c1cc(C=O)n[nH]1 387.0

NC(=O)c1cc(CO)[nH]n1 + ClCl → Cl + NC(=O)c1n[nH]c(CO)c1Cl: ΔH -101.1 kJ/mol
  broken: H-C in NC(=O)c1cc(CO)[nH]n1 511.6, Cl-Cl in ClCl 242.0
  formed: H-Cl in Cl 431.1, C-Cl in NC(=O)c1n[nH]c(CO)c1Cl 423.6

NC(=O)c1cc(Cl)n[nH]1 + CCl → Cc1cc(Cl)n[nH]1 + NC(=O)Cl: ΔH -13.2 kJ/mol
  broken: C-C in NC(=O)c1cc(Cl)n[nH]1 457.2, C-Cl in CCl 349.7
  formed: C-C in Cc1cc(Cl)n[nH]1 466.9, C-Cl in NC(=O)Cl 353.2

NC(=O)c1cc(O)n[nH]1 + OO → NC(=O)O + Oc1cc(O)[nH]n1: ΔH -275.9 kJ/mol
  broken: C-C in NC(=O)c1cc(O)n[nH]1 457.8, O-O in OO 209.5
  formed: C-O in NC(=O)O 457.1, C-O in Oc1cc(O)[nH]n1 486.1